**Calculated reaction thermochemistry (isolated molecules, 298.15 K, machine-learned potential, ±4 kJ/mol)**

reaction: type | ΔH (kJ/mol) | ΔG (kJ/mol)
- COc1cc2ccc([N+](=O)[O-])cc2o1 + O[N+](=O)[O-] = COc1cc2ccc([N+](=O)[O-])c([N+](=O)[O-])c2o1 + O: nitration of the aromatic ring with nitric acid | -66.3 | -60.4
- COc1cc2ccc([N+](=O)[O-])cc2o1 + ClCl = O=[N+]([O-])c1ccc2cc(OCCl)oc2c1 + Cl: chlorination of a saturated carbon | -116.8 | -113.1
- COc1cc2ccc([N+](=O)[O-])cc2o1 + O[N+](=O)[O-] = COc1cc2c([N+](=O)[O-])cc([N+](=O)[O-])cc2o1 + O: nitration of the aromatic ring with nitric acid | -120.9 | -114.7
- COc1cc2ccc([N+](=O)[O-])cc2o1 + ClCl = COc1cc2cc(Cl)c([N+](=O)[O-])cc2o1 + Cl: chlorination of the aromatic ring | -88.8 | -86.9
- COc1cc2ccc([N+](=O)[O-])cc2o1 + 3 [H][H] = COc1cc2ccc(N)cc2o1 + 2 O: reduction of the nitro group with hydrogen | -447.4 | -434.4
- COc1cc2ccc([N+](=O)[O-])cc2o1 + ClCl = COc1cc2c(Cl)cc([N+](=O)[O-])cc2o1 + Cl: chlorination of the aromatic ring | -119.5 | -117.5